Conformers, computed (gas phase, atoms numbered as in the SMILES, hydrogens last, machine-learned potential, ±0.1 kcal/mol):

**C=CC[P@@H]Cc1ccc(Cl)cc1**

conformer,shape,relative energy (kcal/mol)
1,C1-C2-C3-P4 117°; C2-C3-P4-C5 -54°; C3-P4-C5-C6 -75°; P4-C5-C6-C7 115°,0.00
2,C1-C2-C3-P4 109°; C2-C3-P4-C5 -57°; C3-P4-C5-C6 164°; P4-C5-C6-C7 81°,0.69
3,C1-C2-C3-P4 111°; C2-C3-P4-C5 -172°; C3-P4-C5-C6 49°; P4-C5-C6-C7 79°,0.92
4,C1-C2-C3-P4 -112°; C2-C3-P4-C5 77°; C3-P4-C5-C6 170°; P4-C5-C6-C7 -92°,1.33
5,C1-C2-C3-P4 -124°; C2-C3-P4-C5 92°; C3-P4-C5-C6 -68°; P4-C5-C6-C7 -60°,1.93

**C=CC[P@@H]F**

conformer,shape,relative energy (kcal/mol)
1,C1-C2-C3-P4 107°; C2-C3-P4-F5 -52°,0.00
2,C1-C2-C3-P4 100°; C2-C3-P4-F5 -173°,0.19
3,C1-C2-C3-P4 111°; C2-C3-P4-F5 74°,0.81

11
C=CC[P@@H]F conformer 1, 0.00 kcal/mol
C -1.5899 -0.5931 0.3520
C -0.3208 -0.3344 0.6627
C 0.8162 -0.4548 -0.2954
P 1.5051 1.1517 -0.8631
F 0.1605 1.8701 -1.3523
H -1.8657 -0.9397 -0.6351
H -2.3820 -0.4611 1.0741
H -0.0752 0.0254 1.6557
H 1.6681 -0.9751 0.1540
H 0.5277 -1.0184 -1.1840
H 1.5561 1.7294 0.4314

11
C=CC[P@@H]F conformer 2, 0.19 kcal/mol
C -0.4067 0.6133 -1.6403
C -0.6252 -0.3291 -0.7230
C 0.3601 -0.6993 0.3423
P -0.1742 0.1598 1.8790
F 1.0689 -0.1791 2.8375
H -1.1593 0.8702 -2.3709
H 0.5369 1.1411 -1.6874
H -1.5835 -0.8342 -0.6988
H 1.3733 -0.4058 0.0729
H 0.3417 -1.7719 0.5369
H 0.2680 1.4350 1.4518

11
C=CC[P@@H]F conformer 3, 0.81 kcal/mol
C -0.0905 0.2444 -1.9459
C -0.3933 -0.2967 -0.7670
C 0.4876 -0.2372 0.4397
P -0.2200 0.8360 1.7546
F -1.3829 -0.1412 2.2779
H 0.8490 0.7570 -2.1049
H -0.7729 0.1859 -2.7809
H -1.3436 -0.8035 -0.6428
H 0.6569 -1.2324 0.8540
H 1.4588 0.1979 0.1865
H 0.7507 0.4898 2.7287

**C=CC[P@@H]N(C)C**

conformer,shape,relative energy (kcal/mol)
1,C1-C2-C3-P4 -113°; C2-C3-P4-N5 75°; C3-P4-N5-C6 45°,0.00
2,C1-C2-C3-P4 105°; C2-C3-P4-N5 -172°; C3-P4-N5-C6 46°,0.59
3,C1-C2-C3-P4 104°; C2-C3-P4-N5 69°; C3-P4-N5-C6 45°,0.95
4,C1-C2-C3-P4 -101°; C2-C3-P4-N5 -157°; C3-P4-N5-C6 67°,0.97

19
C=CC[P@@H]N(C)C conformer 1, 0.00 kcal/mol
C -0.5001 -0.4549 2.3650
C -1.0983 -1.0651 1.3418
C -0.3766 -1.7059 0.2030
P -0.7036 -0.7791 -1.3783
N 0.2132 0.6373 -1.2756
C 1.5884 0.6108 -0.8206
C -0.4812 1.8669 -0.9325
H 0.5792 -0.4214 2.4438
H -1.0715 0.0160 3.1515
H -2.1822 -1.0760 1.2940
H 0.6921 -1.7712 0.4117
H -0.7480 -2.7206 0.0296
H 0.2067 -1.5414 -2.1485
H 1.6693 0.6098 0.2730
H 2.1143 1.4909 -1.1954
H 2.0889 -0.2765 -1.2053
H -1.4989 1.8292 -1.3142
H 0.0304 2.7149 -1.3920
H -0.5222 2.0361 0.1490

19
C=CC[P@@H]N(C)C conformer 2, 0.59 kcal/mol
C 1.8273 2.8723 0.3448
C 1.2856 1.9139 1.0974
C 0.1775 1.0205 0.6470
P 0.8977 -0.6624 0.2836
N -0.3485 -1.5596 -0.4365
C -1.1573 -0.9811 -1.4914
C -1.1084 -2.4327 0.4412
H 1.4473 3.0874 -0.6457
H 2.6546 3.4679 0.7018
H 1.6962 1.7201 2.0820
H -0.5614 0.8908 1.4408
H -0.3217 1.4366 -0.2282
H 1.5396 -0.2535 -0.9071
H -1.9466 -0.3239 -1.1057
H -1.6350 -1.7776 -2.0644
H -0.5270 -0.4037 -2.1651
H -0.4503 -2.8529 1.1985
H -1.5381 -3.2511 -0.1387
H -1.9315 -1.9110 0.9456

19
C=CC[P@@H]N(C)C conformer 3, 0.95 kcal/mol
C 1.4310 2.6075 0.5456
C 1.0509 1.3329 0.6353
C -0.1828 0.8571 1.3286
P -1.5043 0.3951 0.0961
N -0.9330 -1.0014 -0.6762
C -0.3440 -2.0830 0.0864
C -0.3326 -0.8387 -1.9889
H 2.3226 2.8909 0.0059
H 0.8570 3.3978 1.0118
H 1.6544 0.5726 0.1494
H -0.6067 1.6516 1.9475
H 0.0417 0.0085 1.9768
H -2.3315 -0.2534 1.0453
H -0.3735 -3.0025 -0.5005
H 0.7029 -1.8906 0.3547
H -0.9095 -2.2424 1.0026
H -0.8200 -0.0220 -2.5162
H 0.7420 -0.6247 -1.9377
H -0.4646 -1.7553 -2.5665

19
C=CC[P@@H]N(C)C conformer 4, 0.97 kcal/mol
C -0.7410 -2.3917 -2.6393
C 0.1140 -1.8489 -1.7726
C -0.2756 -1.2739 -0.4494
P -0.3377 0.5726 -0.5719
N -0.1360 1.0473 1.0497
C 1.1252 0.7997 1.7230
C -0.6939 2.3448 1.3990
H -1.7950 -2.4746 -2.4086
H -0.4079 -2.7687 -3.5949
H 1.1618 -1.7720 -2.0421
H -1.2697 -1.6123 -0.1577
H 0.4286 -1.5780 0.3255
H 0.9913 0.7097 -1.0745
H 0.9899 0.8753 2.8032
H 1.4886 -0.1997 1.4982
H 1.8961 1.5212 1.4227
H -0.9093 2.3743 2.4682
H -0.0090 3.1706 1.1686
H -1.6204 2.5043 0.8530

**C=CC[P@@H]O**

conformer,shape,relative energy (kcal/mol)
1,C1-C2-C3-P4 95°; C2-C3-P4-O5 -50°; C3-P4-O5-H12 38°,0.00
2,C1-C2-C3-P4 -105°; C2-C3-P4-O5 80°; C3-P4-O5-H12 -123°,2.48
3,C1-C2-C3-P4 -120°; C2-C3-P4-O5 -52°; C3-P4-O5-H12 -134°,2.66
4,C1-C2-C3-P4 103°; C2-C3-P4-O5 -169°; C3-P4-O5-H12 -133°,2.74
5,C1-C2-C3-P4 113°; C2-C3-P4-O5 76°; C3-P4-O5-H12 -136°,3.08

12
C=CC[P@@H]O conformer 1, 0.00 kcal/mol
C 1.6256 0.2579 0.2893
C 0.3717 0.6502 0.5352
C -0.6902 0.7617 -0.5013
P -1.7156 -0.7853 -0.5596
O -0.5520 -1.9300 -0.6422
H 2.3428 0.1376 1.0879
H 1.9681 0.0815 -0.7224
H 0.0627 0.8210 1.5607
H -1.3753 1.5859 -0.2966
H -0.2671 0.9068 -1.4958
H -1.9856 -0.7727 0.8384
H 0.2147 -1.7146 -0.0934

12
C=CC[P@@H]O conformer 2, 2.48 kcal/mol
C -1.2399 -1.4548 0.1187
C -0.9922 -0.2359 0.5971
C -0.3554 0.8591 -0.1939
P 1.3988 1.0949 0.3206
O 2.1025 -0.1509 -0.5051
H -1.6731 -2.2247 0.7403
H -1.0163 -1.7069 -0.9094
H -1.2168 -0.0170 1.6351
H -0.8591 1.8141 -0.0223
H -0.3839 0.6397 -1.2617
H 1.6722 2.1087 -0.6264
H 2.5629 -0.7261 0.1071

12
C=CC[P@@H]O conformer 3, 2.66 kcal/mol
C 0.4681 -1.9846 0.2683
C 0.3429 -0.7967 -0.3234
C 0.6819 0.5026 0.3283
P -0.7332 1.6699 0.4645
O -1.2358 1.6639 -1.1139
H 0.1846 -2.8954 -0.2381
H 0.8593 -2.0744 1.2735
H -0.0513 -0.7384 -1.3308
H 1.4569 1.0345 -0.2288
H 1.0599 0.3448 1.3418
H -1.6454 0.7099 0.9633
H -1.3878 2.5638 -1.4048

12
C=CC[P@@H]O conformer 4, 2.74 kcal/mol
C -1.7405 0.8739 0.8590
C -1.2033 -0.2419 0.3656
C -0.0952 -0.2612 -0.6383
P 1.4779 -0.6806 0.2238
O 2.5570 -0.3400 -0.9834
H -2.5202 0.8406 1.6057
H -1.4148 1.8484 0.5190
H -1.5468 -1.2023 0.7324
H -0.2648 -1.0293 -1.3938
H 0.0077 0.7017 -1.1377
H 1.5582 0.5489 0.9174
H 3.1848 -1.0582 -1.0698